**Computed conformers (gas phase, atoms numbered as in the SMILES, hydrogens last, machine-learned potential, ±0.1 kcal/mol)**

**C#C/C=C/c1cccc(CC=C)c1**

conformer: shape, relative energy (kcal/mol)
1: C3-C4-C5-C6 178°; C8-C9-C10-C11 86°; C9-C10-C11-C12 1°, 0.00
2: C3-C4-C5-C6 -4°; C8-C9-C10-C11 -91°; C9-C10-C11-C12 0°, 0.02
3: C3-C4-C5-C6 174°; C8-C9-C10-C11 -69°; C9-C10-C11-C12 120°, 0.12
4: C3-C4-C5-C6 4°; C8-C9-C10-C11 -69°; C9-C10-C11-C12 119°, 0.19

**C#C/C=C\c1cccc(CC=C)c1**

1: C3-C4-C5-C6 -177°; C8-C9-C10-C11 84°; C9-C10-C11-C12 2°, 0.00
2: C3-C4-C5-C6 -177°; C8-C9-C10-C11 63°; C9-C10-C11-C12 -120°, 0.02
3: C3-C4-C5-C6 -157°; C8-C9-C10-C11 102°; C9-C10-C11-C12 1°, 0.05
4: C3-C4-C5-C6 -173°; C8-C9-C10-C11 70°; C9-C10-C11-C12 -119°, 0.07
5: C3-C4-C5-C6 -5°; C8-C9-C10-C11 85°; C9-C10-C11-C12 0°, 0.07

**FC[C@@H]1CC[C@@H]1Cc1ccccc1**

1: F1-C2-C3-C4 172°; C5-C6-C7-C8 68°; C6-C7-C8-C9 83°, 0.00
2: F1-C2-C3-C4 48°; C5-C6-C7-C8 -175°; C6-C7-C8-C9 118°, 0.04
3: F1-C2-C3-C4 174°; C5-C6-C7-C8 168°; C6-C7-C8-C9 104°, 0.75
4: F1-C2-C3-C4 -70°; C5-C6-C7-C8 75°; C6-C7-C8-C9 77°, 1.01
5: F1-C2-C3-C4 -67°; C5-C6-C7-C8 -174°; C6-C7-C8-C9 -56°, 1.15

**FC[C@@H]1CC[C@H]1Cc1ccccc1**

1: F1-C2-C3-C4 52°; C5-C6-C7-C8 167°; C6-C7-C8-C9 -104°, 0.00
2: F1-C2-C3-C4 174°; C5-C6-C7-C8 57°; C6-C7-C8-C9 88°, 0.73
3: F1-C2-C3-C4 171°; C5-C6-C7-C8 -69°; C6-C7-C8-C9 94°, 0.86
4: F1-C2-C3-C4 -70°; C5-C6-C7-C8 -64°; C6-C7-C8-C9 103°, 1.39
5: F1-C2-C3-C4 50°; C5-C6-C7-C8 170°; C6-C7-C8-C9 75°, 1.58

**O=C(/C=C(/O)OC(F)(F)F)CCl**

1: O1-C2-C3-C4 169°; C3-C4-O5-H14 -12°; C3-C4-O6-C7 143°; C4-O6-C7-F8 -162°; O1-C2-C11-Cl12 114°, 0.00
2: O1-C2-C3-C4 -9°; C3-C4-O5-H14 175°; C3-C4-O6-C7 105°; C4-O6-C7-F8 74°; O1-C2-C11-Cl12 137°, 0.67
3: O1-C2-C3-C4 6°; C3-C4-O5-H14 -177°; C3-C4-O6-C7 -101°; C4-O6-C7-F8 -73°; O1-C2-C11-Cl12 134°, 0.73
4: O1-C2-C3-C4 -169°; C3-C4-O5-H14 -158°; C3-C4-O6-C7 -137°; C4-O6-C7-F8 165°; O1-C2-C11-Cl12 -113°, 0.89
5: O1-C2-C3-C4 -180°; C3-C4-O5-H14 1°; C3-C4-O6-C7 -178°; C4-O6-C7-F8 60°; O1-C2-C11-Cl12 1°, 1.90

**O=C(/C=C(\O)OC(F)(F)F)CCl**

1: O1-C2-C3-C4 0°; C3-C4-O5-H14 0°; C3-C4-O6-C7 179°; C4-O6-C7-F8 -179°; O1-C2-C11-Cl12 -178°; hydrogen bond O5-H···O1 1.47 Å, 0.00
2: O1-C2-C3-C4 0°; C3-C4-O5-H14 0°; C3-C4-O6-C7 -1°; C4-O6-C7-F8 61°; O1-C2-C11-Cl12 -178°; hydrogen bond O5-H···O1 1.54 Å, 0.37
3: O1-C2-C3-C4 1°; C3-C4-O5-H14 0°; C3-C4-O6-C7 1°; C4-O6-C7-F8 -61°; O1-C2-C11-Cl12 6°; hydrogen bond O5-H···O1 1.58 Å, 2.07